## Calculated electron affinities of radicals (gas phase, 298.15 K, machine-learned potential, ±1.8 kJ/mol)

| radical | anion | electron affinity (kJ/mol) |
| --- | --- | --- |
| [C]#CCNCC#N | [C-]#CCNCC#N | 334.2 |
| C#CC[N]CC#N | C#CC[N-]CC#N | 179.6 |
| C#CCN[CH]C#N | C#CCN[CH-]C#N | 117.7 |
| [C]#CCNCC(=O)OC | [C-]#CCNCC(=O)OC | 308.2 |
| C#CC[N]CC(=O)OC | C#CC[N-]CC(=O)OC | 135.3 |
| C#CCN[CH]C(=O)OC | C#CCN[CH-]C(=O)OC | 119.8 |
| [C]#CCNCC(F)(F)F | [C-]#CCNCC(F)(F)F | 323.0 |
| C#CC[N]CC(F)(F)F | C#CC[N-]CC(F)(F)F | 158.2 |
| [C]#CCNCC(N)=O | [C-]#CCNCC(N)=O | 315.8 |
| C#CC[N]CC(N)=O | C#CC[N-]CC(N)=O | 161.5 |
| C#CCN[CH]C(N)=O | C#CCN[CH-]C(N)=O | 127.9 |
| C#CCNCC([NH])=O | C#CCNCC([NH-])=O | 303.2 |
| [C]#CCNCC=O | [C-]#CCNCC=O | 310.6 |
| C#CC[N]CC=O | C#CC[N-]CC=O | 159.2 |
| C#CCN[CH]C=O | C#CCN[CH-]C=O | 132.0 |
| [C]#CCNCCC | [C-]#CCNCCC | 290.1 |
| C#CC[N]CCC | C#CC[N-]CCC | 105.5 |
| [C]#CCNCF | [C-]#CCNCF | 304.2 |
| [C]#CCNCO | [C-]#CCNCO | 328.6 |
| C#CC[N]CO | C#CC[N-]CO | 149.4 |
| C#CCNC[O] | C#CCNC[O-] | 218.3 |